Conformers (computed, gas phase, atoms numbered as in the SMILES, hydrogens last, ±0.4 kJ/mol):

CC(C)[C@H]1CCN[C@@]1(CN)S(=O)(=O)c1nsnc1/C(Cl)=N/O:

conformer: shape, relative energy (kJ/mol)
- 1: C1-C2-C4-C5 176°; N7-C8-C9-N10 -55°; C8-C9-N10-H38 -82°; N7-C8-S11-O12 -155°; C8-S11-C14-N15 -79°, 0.0
- 2: C1-C2-C4-C5 54°; N7-C8-C9-N10 -55°; C8-C9-N10-H38 160°; N7-C8-S11-O12 -161°; C8-S11-C14-N15 -100°; hydrogen bond N7-H···N10 2.29 Å, 0.2
- 3: C1-C2-C4-C5 -31°; N7-C8-C9-N10 -50°; C8-C9-N10-H38 -83°; N7-C8-S11-O12 62°; C8-S11-C14-N15 -101°; hydrogen bond N7-H···N10 2.26 Å, 8.2
- 4: C1-C2-C4-C5 -29°; N7-C8-C9-N10 38°; C8-C9-N10-H38 -74°; N7-C8-S11-O12 42°; C8-S11-C14-N15 -92°; hydrogen bond N7-H···N21 2.22 Å, 11.4
- 5: C1-C2-C4-C5 172°; N7-C8-C9-N10 171°; C8-C9-N10-H38 102°; N7-C8-S11-O12 77°; C8-S11-C14-N15 -85°, 15.0

CC(C)[C@H]1CCN[C@@]1(CN)S(=O)(=O)c1nsnc1/C(Cl)=N\O:

- 1: C1-C2-C4-C5 55°; N7-C8-C9-N10 41°; C8-C9-N10-H38 -88°; N7-C8-S11-O12 53°; C8-S11-C14-N15 67°, 0.0
- 2: C1-C2-C4-C5 175°; N7-C8-C9-N10 -54°; C8-C9-N10-H38 -81°; N7-C8-S11-O12 -157°; C8-S11-C14-N15 -76°, 0.9
- 3: C1-C2-C4-C5 -32°; N7-C8-C9-N10 46°; C8-C9-N10-H38 -78°; N7-C8-S11-O12 -173°; C8-S11-C14-N15 68°; hydrogen bond N7-H···N15 2.29 Å, 7.3
- 4: C1-C2-C4-C5 55°; N7-C8-C9-N10 -66°; C8-C9-N10-H38 179°; N7-C8-S11-O12 73°; C8-S11-C14-N15 -93°, 13.6
- 5: C1-C2-C4-C5 174°; N7-C8-C9-N10 173°; C8-C9-N10-H38 -69°; N7-C8-S11-O12 52°; C8-S11-C14-N15 -82°; hydrogen bond N7-H···O22 2.24 Å, 21.7

CC(C)[C@H]1CCN[C@H]1C:

- 1: C1-C2-C4-C5 -179°, 0.0
- 2: C1-C2-C4-C5 70°, 5.3
- 3: C1-C2-C4-C5 69°, 7.7
- 4: C1-C2-C4-C5 159°, 12.2
- 5: C1-C2-C4-C5 -36°, 14.9

CC(C)[C@H]1CCN[C@@H]1Oc1ccccc1NC(=O)Nc1c[nH]nn1:

- 1: C1-C2-C4-C5 177°; N7-C8-O9-C10 74°; C8-O9-C10-C11 -2°; C14-C15-N16-C17 7°; C15-N16-C17-O18 -3°, 0.0
- 2: C1-C2-C4-C5 50°; N7-C8-O9-C10 95°; C8-O9-C10-C11 94°; C14-C15-N16-C17 0°; C15-N16-C17-O18 9°; hydrogen bond N16-H···N7 2.01 Å, 4.7
- 3: C1-C2-C4-C5 -180°; N7-C8-O9-C10 77°; C8-O9-C10-C11 -11°; C14-C15-N16-C17 -8°; C15-N16-C17-O18 1°, 7.3
- 4: C1-C2-C4-C5 -54°; N7-C8-O9-C10 -89°; C8-O9-C10-C11 -102°; C14-C15-N16-C17 11°; C15-N16-C17-O18 -10°; hydrogen bond N16-H···N7 1.95 Å, 8.9
- 5: C1-C2-C4-C5 179°; N7-C8-O9-C10 62°; C8-O9-C10-C11 34°; C14-C15-N16-C17 4°; C15-N16-C17-O18 5°; hydrogen bond N16-H···N24 1.95 Å, 9.3